Calculated vibrations (gas phase, harmonic)

CCOCCO[C@@H]1N[C@@H]2C[C@@H]2[C@H]1Cl, C9H16ClNO2

Harmonic vibrations (cm^-1): 21, 29, 64, 85, 111, 152, 171, 209, 222, 249, 258, 308, 325, 393, 431, 443, 504, 606, 704, 747, 787, 797, 805, 825, 853, 862, 896, 930, 946, 962, 1005, 1018, 1054, 1075, 1083, 1087, 1096, 1118, 1138, 1150, 1167, 1174, 1189, 1196, 1201, 1243, 1265, 1280, 1298, 1304, 1309, 1353, 1371, 1387, 1406, 1418, 1435, 1454, 1465, 1492, 1497, 1507, 1510, 1515, 1536, 2977, 2984, 3000, 3012, 3025, 3044, 3050, 3090, 3131, 3135, 3145, 3148, 3205, 3213, 3246, 3539
Zero-point energy: 156.4 kcal/mol
Entropy at 298.15 K (vibrations below 60 cm^-1 counted as 60): 488.1 J/(mol K)
Rotational constants (GHz): 1.379, 0.332, 0.303

CC(C)=Cc1ccco1, C8H10O

Harmonic vibrations (cm^-1): 39, 95, 119, 166, 192, 322, 338, 350, 464, 480, 605, 682, 741, 775, 805, 844, 867, 878, 901, 947, 974, 1013, 1033, 1085, 1101, 1104, 1184, 1204, 1261, 1305, 1376, 1418, 1420, 1431, 1481, 1488, 1494, 1505, 1537, 1604, 1723, 3023, 3028, 3077, 3081, 3126, 3158, 3188, 3256, 3269, 3294
Zero-point energy: 99.9 kcal/mol
Entropy at 298.15 K (vibrations below 60 cm^-1 counted as 60): 389.9 J/(mol K)
Rotational constants (GHz): 4.482, 0.961, 0.799

C1C[C@@H](N[C@@H]2CNCSC2)NCN1, C8H18N4S

Harmonic vibrations (cm^-1): 17, 60, 80, 109, 155, 222, 241, 255, 273, 299, 361, 385, 417, 459, 500, 509, 531, 600, 636, 661, 766, 768, 774, 793, 817, 851, 857, 890, 921, 947, 958, 992, 999, 1018, 1058, 1082, 1094, 1118, 1145, 1157, 1168, 1174, 1185, 1207, 1212, 1238, 1260, 1284, 1306, 1319, 1335, 1352, 1355, 1365, 1374, 1387, 1396, 1402, 1413, 1468, 1479, 1480, 1486, 1490, 1491, 1498, 1504, 1505, 1513, 2923, 2950, 3015, 3028, 3042, 3047, 3065, 3065, 3068, 3098, 3099, 3118, 3120, 3128, 3494, 3507, 3512, 3540
Zero-point energy: 174.8 kcal/mol
Entropy at 298.15 K (vibrations below 60 cm^-1 counted as 60): 464.7 J/(mol K)
Rotational constants (GHz): 1.859, 0.307, 0.278

C1C[C@@H](N[C@H]2CNCSC2)NCN1, C8H18N4S

Harmonic vibrations (cm^-1): 41, 71, 86, 125, 172, 217, 254, 271, 310, 365, 372, 409, 431, 461, 475, 513, 567, 629, 666, 702, 725, 768, 806, 818, 830, 841, 869, 888, 893, 910, 957, 1000, 1010, 1016, 1046, 1059, 1079, 1124, 1137, 1143, 1160, 1177, 1190, 1208, 1232, 1244, 1260, 1271, 1303, 1322, 1332, 1344, 1349, 1358, 1367, 1381, 1394, 1396, 1419, 1465, 1467, 1470, 1479, 1485, 1496, 1496, 1501, 1508, 1515, 2927, 2961, 3028, 3029, 3031, 3038, 3053, 3064, 3082, 3096, 3102, 3103, 3111, 3126, 3505, 3507, 3509, 3514
Zero-point energy: 175.0 kcal/mol
Entropy at 298.15 K (vibrations below 60 cm^-1 counted as 60): 455.8 J/(mol K)
Rotational constants (GHz): 1.677, 0.361, 0.322